Reaction energies, computed (gas phase, 298.15 K, machine-learned potential, ±3 kJ/mol):

reaction: type; reaction enthalpy (kJ/mol); ΔG (kJ/mol); log10 K
- BCF + ClCl → BC(F)Cl + Cl: chlorination of a saturated carbon; -130.7; -128.2; 22.5
- COC=CC=NCCl + O → COC(O)CC=NCCl: addition of water to the C=C bond; -45.7; 4.7; -0.8
- COC=CC=NCCl + ClCl → ClCN=CC=COCCl + Cl: chlorination of a saturated carbon; -117.3; -111.2; 19.5
- COC=CC=NCCl + [H][H] → COCCC=NCCl: hydrogenation of the C=C bond; -84.5; -47.3; 8.3
- COC=CC=NCCl + Br → COC(Br)CC=NCCl: addition of hydrogen bromide to the C=C bond; -48.5; -1.6; 0.3
- CCOC1CCCOC1 + C → CC + COC1CCCOC1: exchange of groups with methane; 24.2; 20.7; -3.6
- CCOC1CCCOC1 + ClCl → CCOC1COCCC1Cl + Cl: chlorination of a saturated carbon; -128.9; -127.1; 22.3
- CCOC1CCCOC1 + ClCl → CCOC1CCCOC1Cl + Cl: chlorination of a saturated carbon; -139.9; -135.9; 23.8
- CC(=O)OC1C=CC1 + C → CC + O=COC1C=CC1: exchange of groups with methane; 41.5; 40.9; -7.2
- CC(=O)OC1C=CC1 + O → CC(=O)OC1CC(O)C1: addition of water to the C=C bond; -67.1; -20.1; 3.5
- CC(=O)OC1C=CC1 + [H][H] → CC(=O)OC1CCC1: hydrogenation of the C=C bond; -143.1; -106.3; 18.6
- CC(=O)OC1C=CC1 + Cl → CC(=O)OC1CCC1Cl: addition of hydrogen chloride to the C=C bond; -89.1; -44.1; 7.7
- CC(C)(C)C1=CCCC1 + ClCl → CC(C)(C)C1=CC(Cl)CC1 + Cl: chlorination of a saturated carbon; -135.5; -133.1; 23.3
- CC(C)(C)C1=CCCC1 + O → CC(C)(C)C1(O)CCCC1: addition of water to the C=C bond; -31.3; 16.8; -3.0
- CC(C)(C)C1=CCCC1 + C → CC + CC(C)C1=CCCC1: exchange of groups with methane; 19.6; 13.8; -2.4
- CC(C)(C)C1=CCCC1 + BrBr → CC(C)(C)C1(Br)CCCC1Br: addition of bromine to the C=C bond; -99.8; -47.3; 8.3
- CCOC(=O)C(N)CN + C → CCOC(=O)C(C)N + CN: exchange of groups with methane; 23.4; 15.2; -2.7
- CCOC(=O)C(N)CN + O → CCO + NCC(N)C(=O)O: hydrolysis of the C(=O)-O bond; 12.2; 9.7; -1.7
- CCOC(=O)C(N)CN + C → CCOC(C)=O + NCCN: exchange of groups with methane; 21.4; 10.0; -1.8
- CCOC(=O)C(N)CN + ClCl → CCOC(=O)C(N)(Cl)CN + Cl: chlorination of a saturated carbon; -142.3; -136.4; 23.9